Computed geometry of CC(=O)OC1=C[C@@H](C(F)(F)F)C1, C7H7F3O2 (isolated molecules, Å, at the energy minimum)

Rotational constants (GHz): 2.551, 0.430, 0.406

19
C7H7F3O2
H -1.241 2.085 -0.163
F 2.067 3.402 -0.568
O -1.168 -0.880 -0.345
F 3.174 2.050 0.696
H -1.941 -4.032 0.102
F 2.428 1.378 -1.210
H 0.673 2.408 1.344
C -0.355 1.517 -0.438
H -1.925 -3.133 -1.435
C -2.051 -3.057 -0.357
H 1.285 -0.405 1.531
O -0.173 -2.396 1.003
C 0.858 1.712 0.527
C -0.309 0.100 0.045
H -0.127 1.664 -1.492
C -1.019 -2.129 0.201
C 2.135 2.132 -0.145
C 0.736 0.240 0.870
H -3.045 -2.657 -0.167